Calculated positions (nm), a relaxed molecule. Atoms in no particular order

atom  x (nm)   y (nm)   z (nm)
H1    0.4212   0.2392   -0.1160
C2    0.1338   0.0541   0.1223
O3    0.1519   0.1126   -0.1723
Cl4   0.5025   0.0193   -0.1022
C5    0.0023   0.0034   0.0811
C6    -0.3875  -0.1453  -0.0179
C7    -0.0174  -0.0765  -0.0321
C8    -0.2338  -0.0160  0.1329
H9    0.0659   -0.1011  -0.0959
H10   -0.3177  0.0069   0.1970
C11   -0.1434  -0.1251  -0.0624
H12   0.3290   0.1222   0.1035
C13   -0.1068  0.0307   0.1639
F14   -0.3844  -0.2760  -0.0471
C15   0.3852   0.1434   -0.1529
H16   -0.0921  0.0898   0.2533
F17   -0.4355  -0.0829  -0.1264
C18   -0.2518  -0.0939  0.0195
C19   0.2394   0.0944   0.0494
C20   0.2471   0.1132   -0.0971
H21   0.3802   0.1439   -0.2612
H22   -0.1578  -0.1875  -0.1494
F23   -0.4770  -0.1284  0.0799
H24   0.1467   0.0594   0.2299

SMILES: O=C(/C=C\c1ccc(C(F)(F)F)cc1)CCl